## Calculated bonds broken and formed (gas phase, 298.15 K, bond dissociation enthalpies in kJ/mol, from a machine-learned potential, ±2 kJ/mol)

S=C=NCCCl + chloromethane, CCl → methane, C + S=C=NC(Cl)CCl
Broken: H-C in S=C=NCCCl 373.8, C-Cl in chloromethane, CCl 349.7
Formed: H-C in methane, C 438.0, C-Cl in S=C=NC(Cl)CCl 298.6
ΔH = 723.5 - 736.6 = -13.1 kJ/mol

CSN1CCOC(OC(C)=O)C1 + hydrogen sulfide, S → CC(=O)S + CSN1CCOC(O)C1
Broken: C-O in CSN1CCOC(OC(C)=O)C1 406.7, S-H in hydrogen sulfide, S 380.5
Formed: C-S in CC(=O)S 310.1, O-H in CSN1CCOC(O)C1 446.4
ΔH = 787.2 - 756.5 = 30.7 kJ/mol